A relaxed molecule: computed positions (Å); atoms in no particular order

atom x y z
H1 -5.423 5.074 0.382
C2 1.992 -1.811 -1.056
H3 1.522 2.076 1.143
C4 0.162 -1.370 0.976
H5 -1.300 0.363 -1.375
C6 0.846 2.125 0.296
C7 0.967 3.095 -0.606
C8 1.411 -0.566 -0.901
C9 1.978 -5.103 0.458
C10 -2.231 2.015 -0.688
H11 -2.999 1.869 -1.437
C12 -2.394 2.970 0.251
C13 -0.181 1.022 0.251
C14 0.483 -0.329 0.118
H15 0.918 -5.356 0.410
C16 -3.564 3.776 0.287
C17 0.746 -2.631 0.842
H18 -1.628 3.161 0.989
H19 0.292 3.159 -1.449
H20 2.711 -2.003 -1.839
H21 -0.554 -1.205 1.771
H22 1.736 3.847 -0.511
H23 2.567 -5.947 0.115
H24 -0.724 1.034 1.207
H25 1.684 0.240 -1.570
H26 0.479 -3.416 1.531
O27 2.289 -4.033 -0.412
H28 2.248 -4.866 1.489
N29 -1.143 1.190 -0.827
C30 -4.553 4.469 0.339
C31 1.662 -2.850 -0.183

Bonds of each atom but hydrogen, with their lengths:
C2: C8 1.383, H20 1.080, C31 1.397
C4: C14 1.387, C17 1.396, H21 1.083
C6: H3 1.085, C7 1.330, C13 1.508
C7: C6 1.330, H19 1.082, H22 1.080
C8: C2 1.383, C14 1.398, H25 1.082
C9: H15 1.091, H23 1.085, O27 1.414, H28 1.092
C10: H11 1.083, C12 1.349, N29 1.372
C12: C10 1.349, C16 1.421, H18 1.081
C13: C6 1.508, C14 1.511, H24 1.100, N29 1.455
C14: C4 1.387, C8 1.398, C13 1.511
C16: C12 1.421, C30 1.209
C17: C4 1.396, H26 1.078, C31 1.392
O27: C9 1.414, C31 1.358
N29: H5 1.004, C10 1.372, C13 1.455
C30: H1 1.061, C16 1.209
C31: C2 1.397, C17 1.392, O27 1.358

Double bonds: C6=C7, C10=C12
Triple bond: C16#C30
Aromatic bonds: C2:C8, C2:C31, C4:C14, C4:C17, C8:C14, C17:C31

SMILES: C#C/C=C/N[C@H](C=C)c1ccc(OC)cc1

Atoms in the order of the SMILES: C30, C16, C12, C10, N29, C13, C6, C7, C14, C4, C17, C31, O27, C9, C2, C8